Calculated enthalpies of homolysis (isolated molecules, 298.15 K, from a machine-learned potential, ±0.02 eV)

CC(C)(C)C1COCO1:

{"bond": "C-H", "radicals_formed": "[CH2]C(C)(C)C1COCO1 + [H]", "enthalpy_of_homolysis_ev": 4.423}
{"bond": "C-H", "radicals_formed": "CC(C)(C)C1[CH]OCO1 + [H]", "enthalpy_of_homolysis_ev": 4.109}
{"bond": "C-H", "radicals_formed": "CC(C)(C)[C]1COCO1 + [H]", "enthalpy_of_homolysis_ev": 4.099}
{"bond": "C-H", "radicals_formed": "CC(C)(C)C1CO[CH]O1 + [H]", "enthalpy_of_homolysis_ev": 4.058}
{"bond": "C-C", "radicals_formed": "[CH3] + C[C](C)C1COCO1", "enthalpy_of_homolysis_ev": 3.808}
{"bond": "C-C", "radicals_formed": "C[C](C)C + [CH]1COCO1", "enthalpy_of_homolysis_ev": 3.667}

CC(C)(C)c1cccc(S(C)(=O)=O)n1:

{"bond": "C-H", "radicals_formed": "CC(C)(C)c1cc[c]c(S(C)(=O)=O)n1 + [H]", "enthalpy_of_homolysis_ev": 5.039}
{"bond": "C-H", "radicals_formed": "CC(C)(C)c1[c]ccc(S(C)(=O)=O)n1 + [H]", "enthalpy_of_homolysis_ev": 4.875}
{"bond": "C-H", "radicals_formed": "CC(C)(C)c1c[c]cc(S(C)(=O)=O)n1 + [H]", "enthalpy_of_homolysis_ev": 4.864}
{"bond": "C-H", "radicals_formed": "[CH2]S(=O)(=O)c1cccc(C(C)(C)C)n1 + [H]", "enthalpy_of_homolysis_ev": 4.541}
{"bond": "C-H", "radicals_formed": "[CH2]C(C)(C)c1cccc(S(C)(=O)=O)n1 + [H]", "enthalpy_of_homolysis_ev": 4.445}
{"bond": "C-C", "radicals_formed": "C[C](C)C + CS(=O)(=O)c1ccc[c]n1", "enthalpy_of_homolysis_ev": 4.254}
{"bond": "C-S", "radicals_formed": "CC(C)(C)c1ccc[c]n1 + C[S](=O)=O", "enthalpy_of_homolysis_ev": 3.320}
{"bond": "C-C", "radicals_formed": "[CH3] + C[C](C)c1cccc(S(C)(=O)=O)n1", "enthalpy_of_homolysis_ev": 3.296}
{"bond": "C-S", "radicals_formed": "CC(C)(C)c1cccc([S](=O)=O)n1 + [CH3]", "enthalpy_of_homolysis_ev": 3.150}